Computed vibrations (isolated molecules, harmonic):

**CC(=O)N[C@@H]1CC(=O)N(C(=O)O)C1, C7H10N2O4**

Harmonic vibrations (cm^-1): 36, 49, 55, 71, 116, 124, 192, 222, 257, 309, 326, 374, 430, 464, 488, 574, 596, 613, 644, 693, 746, 783, 825, 838, 898, 915, 956, 1010, 1026, 1043, 1061, 1078, 1125, 1176, 1202, 1247, 1272, 1285, 1299, 1321, 1330, 1392, 1410, 1428, 1469, 1479, 1495, 1498, 1526, 1541, 1749, 1755, 1858, 3059, 3072, 3072, 3119, 3137, 3142, 3155, 3169, 3382, 3654
Zero-point energy: 113.8 kcal/mol
Entropy at 298.15 K (vibrations below 60 cm^-1 counted as 60): 471.2 J/(mol K)
Rotational constants (GHz): 1.357, 0.501, 0.436

**CC(=O)Oc1ccc2cccc(Cl)c2c1, C12H9ClO2**

Harmonic vibrations (cm^-1): 29, 52, 67, 86, 134, 163, 188, 220, 297, 332, 356, 405, 422, 475, 506, 520, 526, 551, 598, 631, 666, 686, 754, 761, 791, 836, 847, 873, 909, 916, 955, 972, 987, 1009, 1030, 1071, 1078, 1158, 1164, 1182, 1229, 1244, 1253, 1273, 1352, 1393, 1408, 1412, 1476, 1480, 1485, 1487, 1546, 1618, 1642, 1679, 1822, 3068, 3143, 3184, 3184, 3186, 3202, 3215, 3218, 3222
Zero-point energy: 112.4 kcal/mol
Entropy at 298.15 K (vibrations below 60 cm^-1 counted as 60): 477.1 J/(mol K)
Rotational constants (GHz): 1.001, 0.328, 0.258

**O/N=C/C=C\Oc1ccccc1, C9H9NO2**

Harmonic vibrations (cm^-1): 28, 46, 99, 143, 153, 242, 273, 296, 410, 420, 425, 498, 514, 536, 577, 622, 701, 707, 769, 795, 840, 862, 913, 943, 974, 982, 990, 1001, 1017, 1040, 1056, 1099, 1171, 1183, 1188, 1245, 1271, 1288, 1324, 1354, 1386, 1471, 1492, 1530, 1639, 1643, 1654, 1708, 3150, 3183, 3187, 3194, 3204, 3210, 3216, 3221, 3844
Zero-point energy: 102.8 kcal/mol
Entropy at 298.15 K (vibrations below 60 cm^-1 counted as 60): 431.6 J/(mol K)
Rotational constants (GHz): 3.033, 0.347, 0.329

**O/N=C\C=C/Oc1ccccc1, C9H9NO2**

Harmonic vibrations (cm^-1): 29, 50, 64, 122, 170, 232, 273, 341, 418, 422, 440, 497, 534, 605, 622, 651, 704, 740, 769, 802, 841, 861, 914, 918, 921, 960, 983, 1002, 1017, 1040, 1055, 1099, 1171, 1177, 1188, 1248, 1281, 1324, 1326, 1353, 1364, 1438, 1492, 1530, 1641, 1644, 1665, 1703, 3180, 3187, 3194, 3204, 3204, 3210, 3216, 3245, 3851
Zero-point energy: 103.1 kcal/mol
Entropy at 298.15 K (vibrations below 60 cm^-1 counted as 60): 432.6 J/(mol K)
Rotational constants (GHz): 3.767, 0.345, 0.326

**O/N=C\C=C\Oc1ccccc1, C9H9NO2**

Harmonic vibrations (cm^-1): 31, 47, 83, 144, 160, 245, 260, 316, 390, 400, 420, 480, 534, 566, 604, 624, 703, 721, 772, 835, 840, 864, 905, 914, 926, 972, 983, 1002, 1018, 1044, 1098, 1158, 1172, 1177, 1190, 1260, 1280, 1324, 1335, 1346, 1355, 1397, 1492, 1530, 1641, 1645, 1673, 1710, 3160, 3174, 3187, 3194, 3204, 3210, 3216, 3232, 3852
Zero-point energy: 103.0 kcal/mol
Entropy at 298.15 K (vibrations below 60 cm^-1 counted as 60): 432.1 J/(mol K)
Rotational constants (GHz): 3.813, 0.326, 0.307

**CS(=O)(=O)CC(=O)OCF, C4H7FO4S**

Harmonic vibrations (cm^-1): 36, 63, 68, 120, 158, 197, 239, 276, 318, 354, 398, 455, 495, 567, 615, 721, 742, 820, 881, 929, 985, 994, 1072, 1096, 1132, 1191, 1196, 1238, 1311, 1324, 1358, 1390, 1445, 1460, 1465, 1468, 1522, 1814, 3064, 3096, 3112, 3168, 3171, 3185, 3190
Zero-point energy: 77.1 kcal/mol
Entropy at 298.15 K (vibrations below 60 cm^-1 counted as 60): 432.0 J/(mol K)
Rotational constants (GHz): 2.948, 0.583, 0.557